Calculated reaction enthalpies from bond strengths (gas phase, 298.15 K, bond dissociation enthalpies in kJ/mol, machine-learned potential, ±2 kJ/mol):

COCc1cccc(C)c1 + bromine, BrBr -> bromomethane, CBr + COCc1cccc(Br)c1; broken C-C in COCc1cccc(C)c1 431.2, Br-Br in bromine, BrBr 192.5; formed C-Br in bromomethane, CBr 293.5, C-Br in COCc1cccc(Br)c1 343.3; ΔH 623.7 - 636.8 = -13.1 kJ/mol